# Bond strengths (computed, gas phase, 298.15 K, some bonds left out, from a machine-learned potential, ±0.5 kcal/mol)

## CC1NCOCC1C=O

bond	radicals formed	bond dissociation enthalpy (kcal/mol)
C-C	CC1[CH]COCN1 + [CH]=O	83.2
C-H	CC1NCOCC1[C]=O + [H]	88.7
C-H	CC1NCOC[C]1C=O + [H]	90.9
C-H	C[C]1NCOCC1C=O + [H]	92.9
C-H	CC1NCO[CH]C1C=O + [H]	95.0
C-H	CC1N[CH]OCC1C=O + [H]	95.5
N-H	CC1[N]COCC1C=O + [H]	99.2
C-H	[CH2]C1NCOCC1C=O + [H]	101.5

## CP(C)C1NCCN1

bond	radicals formed	bond dissociation enthalpy (kcal/mol)
C-P	C[P]C + [CH]1NCCN1	65.5
C-P	[CH3] + C[P]C1NCCN1	75.6
C-H	CP(C)[C]1NCCN1 + [H]	85.7
N-H	CP(C)C1[N]CCN1 + [H]	90.3
C-H	CP(C)C1N[CH]CN1 + [H]	92.9
C-H	[CH2]P(C)C1NCCN1 + [H]	98.0

## C#CC1CCN(C)CC1

bond	radicals formed	bond dissociation enthalpy (kcal/mol)
C-N	C#CC1CC[N]CC1 + [CH3]	80.9
C-H	C#C[C]1CCN(C)CC1 + [H]	87.5
C-H	C#CC1C[CH]N(C)CC1 + [H]	92.0
C-H	C#CC1CCN([CH2])CC1 + [H]	92.8
C-H	C#CC1[CH]CN(C)CC1 + [H]	101.5
C-C	[C]#C + CN1CC[CH]CC1	124.6
C-H	[C]#CC1CCN(C)CC1 + [H]	133.1